## Bonds broken and formed (computed, isolated molecules, 298.15 K, bond dissociation enthalpies in kcal/mol, ±0.5 kcal/mol)

BCc1ccc(Cl)cc1 + water, O -> Oc1ccc(Cl)cc1 + BC
Broken: C-C in BCc1ccc(Cl)cc1 95.3, O-H in water, O 118.6
Formed: C-O in Oc1ccc(Cl)cc1 111.5, C-H in BC 94.6
ΔH = 213.9 - 206.1 = 7.8 kcal/mol

COC(=O)C=CCCO + hydrogen peroxide, OO -> OCO + COC(=O)C=CCO
Broken: C-C in COC(=O)C=CCCO 70.9, O-O in hydrogen peroxide, OO 50.1
Formed: C-O in OCO 98.7, C-O in COC(=O)C=CCO 77.2
ΔH = 121.0 - 175.9 = -54.9 kcal/mol